Calculated electron affinities of radicals (gas phase, 298.15 K, ±0.5 kcal/mol):

radical	anion	electron affinity (kcal/mol)
[O]C(=O)c1ccc(C=O)nc1	O=Cc1ccc(C(=O)[O-])cn1	95.8